Calculated acidities (isolated molecules, 298.15 K, from a machine-learned potential, ±0.6 kcal/mol)

NCc1cccc(Cl)c1C(F)(F)F

ion formed: atom; deprotonation enthalpy (kcal/mol)
[NH-]Cc1cccc(Cl)c1C(F)(F)F: N; 381.1

NCc1ccccc1C(=O)Nc1cn[nH]n1

NCc1ccccc1C(=O)Nc1cn[n-]n1: N; 339.0
NCc1ccccc1C(=O)[N-]c1cn[nH]n1: N; 340.6

NCc1ccccc1OCc1ccccn1

[NH-]Cc1ccccc1OCc1ccccn1: N; 384.2

NCc1cnc(O)[nH]1

NCc1cnc([O-])[nH]1: O; 344.3
NCc1cnc(O)[n-]1: N; 345.1